# Calculated geometry and vibrations (gas phase, Å, at the energy minimum)

## C=CCC[C@H](C(=O)O)c1ccc(C(F)(F)F)cc1, C13H13F3O2

31
C13H13F3O2
C 1.447 -1.880 0.204
H -3.996 -0.897 1.696
H -2.374 2.260 -0.688
H 1.974 0.006 2.970
H 0.863 0.127 -3.026
C 0.251 -1.315 -0.220
O -2.829 1.034 1.976
C -1.412 1.848 -0.375
F 3.511 -3.255 1.443
C -0.382 2.045 -1.486
O -3.388 -0.875 0.945
H -0.256 3.118 -1.643
H 0.587 1.651 -1.175
H -1.114 2.399 0.516
H -1.742 1.726 -3.193
C 3.386 -1.966 1.779
C -2.660 0.251 1.077
C -0.086 0.473 -3.416
C 2.067 -1.398 1.350
C 0.299 0.204 1.643
C -0.329 -0.265 0.489
H -0.234 -1.687 -1.112
H 1.892 -2.694 -0.350
C -0.793 1.402 -2.775
F 4.412 -1.317 1.206
C 1.493 -0.358 2.074
H -0.428 0.044 -4.347
H -0.155 1.005 2.212
F 3.564 -1.878 3.101
C -1.611 0.375 -0.003
H -1.956 -0.185 -0.872

Vibrational wavenumbers, cm⁻¹: 8, 27, 33, 43, 60, 84, 106, 122, 142, 148, 216, 242, 296, 298, 356, 374, 406, 409, 416, 445, 482, 523, 580, 586, 613, 631, 640, 657, 668, 735, 753, 795, 807, 855, 861, 876, 886, 940, 967, 972, 985, 997, 1020, 1038, 1044, 1088, 1099, 1121, 1137, 1160, 1176, 1206, 1208, 1219, 1233, 1252, 1287, 1316, 1327, 1341, 1357, 1359, 1372, 1380, 1414, 1454, 1459, 1488, 1496, 1558, 1630, 1666, 1694, 1809, 3035, 3042, 3082, 3086, 3106, 3133, 3142, 3188, 3188, 3209, 3211, 3234, 3762
Zero-point energy: 627.2 kJ/mol
Entropy at 298.15 K (vibrations below 60 cm^-1 counted as 60): 560.7 J/(mol K)
Rotational constants (GHz): 0.625, 0.229, 0.194

## CC(=O)CC[C@H](C)OC(=O)CBr, C8H13BrO3

25
C8H13BrO3
H 1.188 2.342 -1.998
C 2.100 0.565 0.133
H 0.620 1.043 -3.066
H -0.494 -1.569 0.277
H -0.901 -1.071 2.786
C 0.037 0.820 -1.010
Br 2.435 -1.684 1.804
H -2.333 -1.992 2.357
C 3.166 -0.431 0.511
O 1.195 0.006 -0.672
H -0.508 2.274 -2.480
H -2.123 -1.804 -0.305
H -1.981 0.420 -1.513
C -1.960 -0.270 1.129
H -2.508 -0.420 3.190
H 3.992 0.075 0.992
C -1.938 -0.981 2.455
C -1.389 -1.034 -0.048
O 2.085 1.703 0.521
C 0.360 1.672 -2.215
C -1.095 -0.158 -1.254
O -2.407 0.850 1.006
H 3.485 -1.020 -0.341
H -0.841 -0.785 -2.111
H -0.183 1.449 -0.150

Vibrational wavenumbers, cm⁻¹: 23, 29, 46, 56, 70, 112, 133, 153, 185, 221, 236, 278, 317, 389, 418, 453, 471, 504, 555, 616, 667, 758, 779, 802, 849, 906, 926, 940, 979, 983, 1029, 1044, 1119, 1136, 1142, 1166, 1211, 1229, 1242, 1283, 1321, 1348, 1387, 1398, 1410, 1414, 1426, 1462, 1470, 1474, 1474, 1486, 1498, 1509, 1772, 1795, 3034, 3040, 3045, 3053, 3082, 3104, 3111, 3112, 3125, 3130, 3140, 3164, 3209
Zero-point energy: 535.0 kJ/mol
Entropy at 298.15 K (vibrations below 60 cm^-1 counted as 60): 509.4 J/(mol K)
Rotational constants (GHz): 0.784, 0.464, 0.337

## C#CCC(=C=O)C[S@](C)=O, C7H8O2S

18
C7H8O2S
C 0.697 0.162 0.211
O 1.917 0.424 2.354
C 1.602 0.050 -2.075
H -0.701 1.766 0.644
H -0.586 1.286 -1.055
H 0.528 -1.485 -1.133
C -0.570 0.917 -0.028
O -1.804 -1.391 -0.560
C 1.269 -0.727 -0.880
H -2.754 -1.104 2.137
H 2.078 1.285 -3.915
C 1.346 0.300 1.347
C -1.938 -0.433 1.883
H -2.033 0.498 2.439
H 2.160 -1.239 -0.518
C 1.850 0.713 -3.051
S -2.080 -0.105 0.126
H -0.981 -0.917 2.074

Vibrational wavenumbers, cm⁻¹: 38, 47, 79, 115, 163, 172, 226, 250, 293, 324, 336, 348, 450, 501, 564, 643, 652, 662, 678, 702, 787, 858, 942, 951, 952, 973, 1103, 1154, 1213, 1237, 1270, 1328, 1329, 1435, 1449, 1457, 1474, 1478, 2174, 2179, 3041, 3051, 3060, 3109, 3113, 3146, 3159, 3463
Zero-point energy: 347.7 kJ/mol
Entropy at 298.15 K (vibrations below 60 cm^-1 counted as 60): 444.0 J/(mol K)
Rotational constants (GHz): 1.354, 0.903, 0.617

## CC(=O)Nc1cc(C#N)cc(S(=O)(=O)Nc2cncs2)c1, C12H10N4O3S2

31
C12H10N4O3S2
C -1.691 -3.944 1.593
C 1.980 -0.130 -2.884
S 2.497 1.906 -0.245
H 3.027 -0.364 -2.778
N 1.112 -1.041 -3.427
N -0.699 -1.773 1.209
H -2.679 -4.385 1.516
O -2.850 -1.881 1.961
C -0.095 -0.557 -3.459
C -1.428 0.548 1.574
H -2.375 0.227 1.973
C 1.004 1.396 0.541
N -2.863 3.658 2.274
H -1.066 -4.293 0.773
H -1.240 -4.265 2.531
C 0.091 2.355 0.960
C -0.490 -0.393 1.149
C -1.836 -2.444 1.607
O 3.396 0.806 -0.195
N 2.061 2.109 -1.832
C -1.122 1.908 1.478
H 1.707 3.040 -2.002
C 0.734 0.040 0.631
H 0.072 -2.341 0.905
C 1.420 1.052 -2.496
H 1.479 -0.670 0.299
S -0.283 1.022 -2.800
H 0.322 3.408 0.899
C -2.089 2.872 1.924
H -0.939 -1.077 -3.883
O 2.845 3.210 0.204

Vibrational wavenumbers, cm⁻¹: 16, 19, 32, 41, 49, 70, 94, 102, 109, 113, 151, 209, 236, 249, 256, 265, 316, 335, 350, 375, 409, 435, 469, 494, 509, 525, 533, 541, 585, 596, 600, 607, 624, 633, 638, 694, 717, 750, 785, 809, 848, 876, 882, 898, 901, 910, 947, 958, 991, 1008, 1043, 1060, 1136, 1138, 1171, 1178, 1212, 1257, 1262, 1280, 1311, 1338, 1351, 1393, 1406, 1441, 1445, 1454, 1477, 1479, 1497, 1569, 1572, 1633, 1646, 1775, 2286, 3055, 3129, 3174, 3191, 3216, 3230, 3243, 3256, 3576, 3632
Zero-point energy: 568.6 kJ/mol
Entropy at 298.15 K (vibrations below 60 cm^-1 counted as 60): 611.0 J/(mol K)
Rotational constants (GHz): 0.313, 0.217, 0.170

## CO[C@H]1CC[C@H](O)C1, C6H12O2

20
C6H12O2
H -0.235 1.694 -2.789
C -0.356 -1.323 0.796
O -0.007 0.047 2.782
H 1.152 1.524 1.339
H -1.009 -1.957 1.396
C 1.082 0.612 0.750
H 2.053 0.416 0.300
C 0.637 -0.541 1.650
C -1.088 -0.220 0.036
H -1.664 -0.579 -0.815
O 0.681 0.292 -1.574
H -1.015 0.099 -2.770
H -0.365 -0.661 3.322
H -1.766 0.305 0.710
H 0.191 -1.958 0.097
H 1.478 -1.152 1.984
C 0.044 0.724 -0.377
H 0.545 0.309 -3.586
H -0.307 1.751 -0.521
C -0.052 0.616 -2.732

Vibrational wavenumbers, cm⁻¹: 32, 112, 164, 232, 282, 313, 343, 391, 439, 488, 661, 762, 819, 860, 868, 922, 935, 969, 1019, 1044, 1069, 1101, 1145, 1184, 1191, 1207, 1211, 1231, 1269, 1300, 1326, 1337, 1350, 1381, 1397, 1421, 1470, 1476, 1484, 1492, 1504, 1518, 2996, 3019, 3040, 3052, 3054, 3066, 3082, 3100, 3120, 3133, 3137, 3838
Zero-point energy: 468.7 kJ/mol
Entropy at 298.15 K (vibrations below 60 cm^-1 counted as 60): 373.6 J/(mol K)
Rotational constants (GHz): 4.780, 1.285, 1.174

## CO[C@H]1CC[C@@H](O)C1, C6H12O2

20
C6H12O2
O 1.396 0.229 0.038
H -1.524 -2.355 -0.432
H 2.965 1.357 -0.547
H -2.605 -0.286 -0.740
H -1.319 -0.003 -1.900
C 0.202 0.228 0.821
H 1.441 2.256 -0.438
H -1.710 1.198 0.815
H -1.038 -1.279 1.687
C -0.962 0.892 0.083
H 0.897 -1.256 -1.267
H 0.556 -1.897 1.206
C -1.525 -0.202 -0.851
O 0.185 -1.897 -1.368
C -0.250 -1.218 0.934
C 2.051 1.478 0.027
H 0.417 0.694 1.787
C -0.827 -1.519 -0.450
H 2.302 1.789 1.044
H -0.651 1.789 -0.449

Vibrational wavenumbers, cm⁻¹: 41, 98, 153, 219, 295, 356, 400, 430, 462, 523, 717, 770, 784, 839, 859, 904, 956, 975, 994, 1036, 1088, 1096, 1138, 1186, 1194, 1199, 1215, 1250, 1275, 1289, 1320, 1346, 1351, 1362, 1393, 1461, 1474, 1480, 1486, 1500, 1509, 1518, 3007, 3024, 3053, 3059, 3068, 3071, 3100, 3108, 3126, 3128, 3142, 3770
Zero-point energy: 470.1 kJ/mol
Entropy at 298.15 K (vibrations below 60 cm^-1 counted as 60): 371.8 J/(mol K)
Rotational constants (GHz): 3.099, 1.713, 1.490